**Heats of reaction (computed, gas phase, 298.15 K, from a machine-learned potential, ±0.03 eV)**

reaction	type	ΔH (eV)	ΔG (eV)
NCc1ccncc1F + chlorine (ClCl) = NC(Cl)c1ccncc1F + hydrogen chloride (Cl)	chlorination of a saturated carbon	-1.400	-1.360
NCc1ccncc1N + nitric acid (O[N+](=O)[O-]) = NCc1c(N)cncc1[N+](=O)[O-] + water (O)	nitration of the aromatic ring with nitric acid	-1.177	-1.116
NCc1ccncc1O + chlorine (ClCl) = NC(Cl)c1ccncc1O + hydrogen chloride (Cl)	chlorination of a saturated carbon	-1.359	-1.332
NCc1ccncc1S + chlorine (ClCl) = NC(Cl)c1ccncc1S + hydrogen chloride (Cl)	chlorination of a saturated carbon	-1.379	-1.356